**Bond lengths and angles of CC[C@@H]1CCC(=O)[C@H](C(C)=O)C1, computed (isolated molecules, atoms numbered as in the SMILES, hydrogens last)**

bond,length (Å)
C1-C2,1.523
C2-C3,1.527
C3-C4,1.526
C4-C5,1.531
C5-C6,1.508
C6=O7,1.211
C6-C8,1.524
C8-C9,1.523
C9-C10,1.503
C9=O11,1.210
C8-C12,1.532
C12-C3,1.526

angle,value (degrees)
C1-C2-C3,114.2
C2-C3-C4,110.5
C2-C3-C12,112.1
C4-C3-C12,109.7
C3-C4-C5,112.0
C4-C5-C6,110.7
C5-C6-O7,122.8
C5-C6-C8,114.3
O7-C6-C8,122.8
C6-C8-C9,111.3
C6-C8-C12,109.6
C9-C8-C12,112.4
C8-C9-C10,116.8
C8-C9-O11,120.7